# Enthalpies of homolysis of CC(C)(C)c1ccc(C(F)(F)F)c(C(C)(C)C)c1, computed (isolated molecules, 298.15 K, machine-learned potential, ±0.7 kcal/mol)

bond: radicals formed; enthalpy of homolysis (kcal/mol)
- C-C: [CH3] + C[C](C)c1ccc(C(F)(F)F)c(C(C)(C)C)c1; 76.0
- C-C: C[C](C)C + CC(C)(C)c1c[c]ccc1C(F)(F)F; 99.2
- C-C: CC(C)(C)c1[c]ccc(C(C)(C)C)c1 + F[C](F)F; 101.1
- C-F: CC(C)(C)c1ccc([C](F)F)c(C(C)(C)C)c1 + [F]; 118.5
- C-C: CC(C)(C)c1c[c]c(C(F)(F)F)cc1 + C[C](C)C; 90.6
- C-C: C[C](C)c1cc(C(C)(C)C)ccc1C(F)(F)F + [CH3]; 73.4
- C-H: [CH2]C(C)(C)c1ccc(C(F)(F)F)c(C(C)(C)C)c1 + [H]; 102.0
- C-H: CC(C)(C)c1[c]cc(C(F)(F)F)c(C(C)(C)C)c1 + [H]; 112.3
- C-H: CC(C)(C)c1c[c]c(C(F)(F)F)c(C(C)(C)C)c1 + [H]; 112.0
- C-H: [CH2]C(C)(C)c1cc(C(C)(C)C)ccc1C(F)(F)F + [H]; 100.0
- C-H: CC(C)(C)c1[c]c(C(C)(C)C)c(C(F)(F)F)cc1 + [H]; 107.6